## Calculated reaction enthalpies from bond strengths (isolated molecules, 298.15 K, bond dissociation enthalpies in kcal/mol, ±0.6 kcal/mol)

CC(C)(C)C1CN(C(C)(C)C)CCO1 + [H][H] -> CC(C)C + CC(C)(C)N1CCOCC1: ΔH -4.5 kcal/mol
  broken: C-C in CC(C)(C)C1CN(C(C)(C)C)CCO1 85.3, H-H in [H][H] 104.1
  formed: C-H in CC(C)C 96.8, C-H in CC(C)(C)N1CCOCC1 97.1